A distorted molecule: calculated forces (hartree/bohr, ±0.00018) and positions (bohr); atoms in the order of the SMILES, hydrogens last

CN(C)COC(=O)CCCl

Energy above the relaxed shape: 0.0481 hartree

atom Fx Fy Fz x y z
C1 -0.0322 0.0276 0.0732 5.029 0.611 1.786
N2 0.0210 -0.0551 -0.0859 2.865 -0.566 3.289
C3 -0.0077 0.0367 -0.0115 1.590 0.990 4.990
C4 -0.0435 0.0397 0.0278 1.311 -2.063 1.661
O5 0.0989 0.0615 0.0937 -0.181 -0.176 -0.190
C6 -0.0676 -0.1158 -0.0501 -1.663 -1.002 -1.716
O7 -0.0057 0.0425 -0.0166 -2.081 -3.361 -1.793
C8 0.0263 -0.0462 -0.0491 -2.927 0.950 -3.298
C9 0.0497 0.0202 -0.0257 -4.788 -0.322 -5.109
Cl10 -0.0068 0.0009 -0.0058 -6.153 2.126 -6.954
H11 0.0128 -0.0217 -0.0166 5.954 -0.731 0.684
H12 0.0047 -0.0062 -0.0147 6.224 1.351 3.340
H13 -0.0050 -0.0011 -0.0090 4.423 2.274 0.756
H14 -0.0151 -0.0087 0.0085 0.135 -0.038 5.905
H15 0.0085 0.0120 0.0176 2.951 1.553 6.348
H16 0.0018 -0.0080 0.0104 0.787 2.689 4.023
H17 0.0175 -0.0126 -0.0071 2.153 -3.299 0.347
H18 0.0213 0.0041 -0.0069 -0.341 -2.933 2.659
H19 -0.0279 0.0388 0.0304 -3.765 2.192 -2.094
H20 -0.0075 -0.0004 0.0025 -1.424 1.932 -4.349
H21 -0.0069 0.0137 0.0127 -3.843 -1.684 -6.412
H22 -0.0369 -0.0219 0.0222 -6.170 -1.247 -4.124